Computed geometry (isolated molecules, Å, at the energy minimum)

19
C7H9N3
H -2.440 1.458 1.888
H -0.300 1.115 -1.700
H 2.078 -1.756 -1.616
C -0.606 0.287 1.363
H 2.035 -0.433 1.726
C 0.056 0.173 0.154
N 1.224 -0.499 -0.194
H 2.815 -1.558 0.609
C -1.706 1.156 1.162
H 1.250 -1.979 1.333
H -0.336 -0.204 2.280
C -1.691 1.541 -0.158
N -3.272 3.069 -1.496
N -0.612 0.928 -0.765
C 1.858 -1.156 0.934
C 1.091 -1.396 -1.337
H 0.450 -2.256 -1.109
H 0.672 -0.871 -2.191
C -2.566 2.381 -0.884
SMILES: CN(C)c1ccc(C#N)[nH]1

30
C10H18N2
N 0.328 -0.358 0.320
C 1.330 1.069 -1.050
H -1.561 -2.418 0.158
H -2.571 0.049 -2.479
C 3.902 0.286 0.078
H 3.991 1.380 0.024
H 0.227 -1.108 0.978
H -2.912 1.384 -1.370
C -0.056 0.985 -1.391
H -3.180 -2.235 -0.512
C -2.077 -0.373 -0.409
H 3.930 -0.117 -0.931
C -2.148 -1.892 -0.597
H 3.482 -0.090 2.665
N 2.679 -0.135 0.738
C 1.533 0.219 0.009
H -3.963 -0.036 -1.393
H -3.666 -0.339 1.065
H 2.720 1.439 2.168
H 4.753 -0.099 0.637
C 2.647 0.344 2.116
H -2.056 -0.486 1.769
C -2.930 0.300 -1.480
C -0.656 0.099 -0.533
H -0.551 1.529 -2.177
H 2.076 1.683 -1.523
H -2.593 1.068 1.130
H 1.722 0.039 2.598
C -2.630 -0.009 0.973
H -1.767 -2.176 -1.578
SMILES: CN(C)c1ccc(C(C)(C)C)[nH]1